## (LiBr)2 clusters by shape (±0.4 kcal/mol), calculated

| shape | neighbours per atom | length × width × height (Å) | energy above the lowest (kcal/mol) |
| --- | --- | --- | --- |
| flat ring | 2.0 | 3.1 × 2.3 × 0.0 | 0.0 |
| chain | 1.5 | 6.9 × 0.0 × 0.0 | 29.1 |

Lowest (Å):
4
Li2Br2
Li      0.027      0.301      0.328
Br      0.010     -0.108      2.638
Br      0.005      2.606     -0.103
Li     -0.029      2.199      2.206

---

## (LiF)24 clusters by shape (machine-learned potential, ±0.4 kcal/mol)

shape: stack of 6 rings of 8 atoms, stack of 8 rings of 6 atoms, block of 3 × 4 × 4 atoms, stack of 4 rings of 12 atoms, block of 2 × 4 × 6 atoms
neighbours per atom: 3.7, 3.8, 4.3, 3.5, 4.2
length × width × height (Å): 9.4 × 4.7 × 4.7, 13.1 × 3.9 × 3.4, 5.9 × 5.9 × 4.0, 7.1 × 7.1 × 5.7, 9.5 × 5.9 × 2.1
energy above the lowest of the shapes tried (kcal/mol): 29.0, 23.8, 0.0, 53.7, 13.9

Lowest (Å):
48
Li24F24
Li      0.101      0.112      0.111
F      -0.079     -0.086      1.886
Li      0.000     -0.003      3.815
F       0.019      0.001      5.656
F      -0.075      1.887     -0.091
Li     -0.079      1.876      1.874
F      -0.133      1.887      3.765
Li     -0.001      1.841      5.657
Li      0.006      3.815     -0.010
F      -0.130      3.768      1.881
Li     -0.081      3.779      3.773
F      -0.083      3.769      5.736
F       0.026      5.656     -0.009
Li      0.002      5.659      1.832
F      -0.081      5.742      3.760
Li      0.094      5.544      5.535
F       1.891     -0.078     -0.076
Li      1.889     -0.079      1.903
F       1.886     -0.106      3.750
Li      1.885     -0.009      5.668
Li      1.892      1.901     -0.079
F       1.889      1.863      1.862
Li      1.887      1.867      3.787
F       1.884      1.909      5.762
F       1.891      3.748     -0.110
Li      1.888      3.789      1.863
F       1.886      3.793      3.789
Li      1.884      3.756      5.730
Li      1.890      5.666     -0.016
F       1.888      5.763      1.901
Li      1.885      5.734      3.749
F       1.883      5.735      5.727
Li      3.682      0.112      0.117
F       3.856     -0.086      1.892
Li      3.771     -0.002      3.820
F       3.748      0.000      5.660
F       3.859      1.888     -0.085
Li      3.857      1.877      1.878
F       3.905      1.889      3.769
Li      3.770      1.842      5.661
Li      3.776      3.816     -0.005
F       3.908      3.769      1.886
Li      3.855      3.780      3.778
F       3.851      3.771      5.740
F       3.755      5.656     -0.005
Li      3.774      5.660      1.836
F       3.853      5.743      3.763
Li      3.674      5.545      5.539